Bond lengths and angles, calculated (gas phase, atoms numbered as in the SMILES, hydrogens last):

CC(=O)Oc1cc(C(C)=O)cc(C2CC2)c1

bond: length (Å)
C1-C2: 1.498
C2=O3: 1.198
C2-O4: 1.364
O4-C5: 1.392
C5:C6: 1.385
C6:C7: 1.394
C7-C8: 1.497
C8-C9: 1.507
C8=O10: 1.215
C7:C11: 1.394
C11:C12: 1.392
C12-C13: 1.482
C13-C14: 1.509
C14-C15: 1.496
C12:C16: 1.397
C16:C5: 1.384
C15-C13: 1.509

angle: value (degrees)
C1-C2-O3: 126.2
C1-C2-O4: 109.7
O3-C2-O4: 124.1
C2-O4-C5: 118.6
O4-C5-C6: 121.7
O4-C5-C16: 116.5
C6-C5-C16: 121.6
C5-C6-C7: 118.3
C6-C7-C8: 121.4
C6-C7-C11: 120.4
C8-C7-C11: 118.2
C7-C8-C9: 118.5
C7-C8-O10: 120.5
C9-C8-O10: 121.0

CC(=O)Oc1cc(S)cc(C2CC2)c1

bond: length (Å)
C1-C2: 1.498
C2=O3: 1.198
C2-O4: 1.364
O4-C5: 1.392
C5:C6: 1.384
C6:C7: 1.393
C7-S8: 1.763
C7:C9: 1.393
C9:C10: 1.394
C10-C11: 1.482
C11-C12: 1.509
C12-C13: 1.496
C10:C14: 1.395
C14:C5: 1.383
C13-C11: 1.508

angle: value (degrees)
C1-C2-O3: 126.2
C1-C2-O4: 109.7
O3-C2-O4: 124.0
C2-O4-C5: 118.2
O4-C5-C6: 116.6
O4-C5-C14: 121.0
C6-C5-C14: 122.3
C5-C6-C7: 118.5
C6-C7-S8: 117.5
C6-C7-C9: 119.9
S8-C7-C9: 122.5
C7-C9-C10: 120.9
C9-C10-C11: 119.3
C9-C10-C14: 119.2

CC(=O)c1cc(C#N)cc(C2CC2)c1

bond: length (Å)
C1-C2: 1.506
C2=O3: 1.213
C2-C4: 1.499
C4:C5: 1.392
C5:C6: 1.394
C6-C7: 1.435
C7#N8: 1.158
C6:C9: 1.395
C9:C10: 1.395
C10-C11: 1.481
C11-C12: 1.509
C12-C13: 1.494
C10:C14: 1.394
C14:C4: 1.394
C13-C11: 1.510

angle: value (degrees)
C1-C2-O3: 121.3
C1-C2-C4: 118.5
O3-C2-C4: 120.2
C2-C4-C5: 121.9
C2-C4-C14: 118.2
C5-C4-C14: 119.9
C4-C5-C6: 119.1
C5-C6-C7: 119.7
C5-C6-C9: 120.7
C7-C6-C9: 119.7
C6-C7-N8: 179.8
C6-C9-C10: 120.6
C9-C10-C11: 119.6
C9-C10-C14: 118.3

CC(=O)c1cc(C(C)=O)cc(C2CC2)c1

bond: length (Å)
C1-C2: 1.507
C2=O3: 1.215
C2-C4: 1.496
C4:C5: 1.395
C5:C6: 1.390
C6-C7: 1.497
C7-C8: 1.506
C7=O9: 1.215
C6:C10: 1.396
C10:C11: 1.391
C11-C12: 1.482
C12-C13: 1.509
C13-C14: 1.495
C11:C15: 1.398
C15:C4: 1.393
C14-C12: 1.509

angle: value (degrees)
C1-C2-O3: 121.0
C1-C2-C4: 118.6
O3-C2-C4: 120.4
C2-C4-C5: 118.3
C2-C4-C15: 122.2
C5-C4-C15: 119.6
C4-C5-C6: 119.9
C5-C6-C7: 121.9
C5-C6-C10: 119.9
C7-C6-C10: 118.2
C6-C7-C8: 118.4
C6-C7-O9: 120.4
C8-C7-O9: 121.2
C6-C10-C11: 121.2